Calculated reaction enthalpies from bond strengths (isolated molecules, 298.15 K, bond dissociation enthalpies in kJ/mol, ±2 kJ/mol)

Oc1ccccc1Br + C (methane) -> CBr (bromomethane) + Oc1ccccc1 (phenol): ΔH 23.3 kJ/mol
  broken: Br-C in Oc1ccccc1Br 352.5, C-H in C (methane) 438.0
  formed: Br-C in CBr (bromomethane) 293.5, C-H in Oc1ccccc1 (phenol) 473.7

CSC(N)(C#N)Cc1ccc(F)cc1 + Cl (hydrogen chloride) -> CSC(N)(C#N)Cc1ccc(F)c(Cl)c1 + [H][H] (hydrogen): ΔH 73.8 kJ/mol
  broken: C-H in CSC(N)(C#N)Cc1ccc(F)cc1 482.5, Cl-H in Cl (hydrogen chloride) 431.1
  formed: C-Cl in CSC(N)(C#N)Cc1ccc(F)c(Cl)c1 404.4, H-H in [H][H] (hydrogen) 435.4

COOC(C)CCN + O (water) -> COOC(C)CCO + N (ammonia): ΔH 6.8 kJ/mol
  broken: C-N in COOC(C)CCN 357.6, O-H in O (water) 496.4
  formed: C-O in COOC(C)CCO 398.6, N-H in N (ammonia) 448.6

CS(=O)(=O)CCF + C (methane) -> CC(CF)S(C)(=O)=O + [H][H] (hydrogen): ΔH 44.5 kJ/mol
  broken: C-H in CS(=O)(=O)CCF 431.9, C-H in C (methane) 438.0
  formed: C-C in CC(CF)S(C)(=O)=O 390.0, H-H in [H][H] (hydrogen) 435.4